Vibrations (calculated, gas phase, harmonic):

OB(O)CC(=S)OCCl, C3H6BClO3S:

Harmonic vibrations (cm^-1): 28, 58, 63, 100, 179, 294, 303, 331, 416, 427, 519, 557, 614, 630, 695, 750, 769, 808, 856, 1000, 1034, 1043, 1088, 1114, 1188, 1265, 1274, 1316, 1371, 1388, 1452, 1463, 1484, 3044, 3113, 3129, 3201, 3701, 3850
Zero-point energy: 274.6 kJ/mol
Entropy at 298.15 K (vibrations below 60 cm^-1 counted as 60): 420.5 J/(mol K)
Rotational constants (GHz): 2.696, 0.538, 0.477

OB(O)CC(=S)OCOC(F)(F)F, C4H6BF3O4S:

Harmonic vibrations (cm^-1): 25, 27, 40, 56, 60, 132, 161, 203, 297, 313, 347, 403, 430, 446, 489, 536, 574, 610, 616, 629, 657, 687, 698, 758, 808, 860, 866, 1032, 1040, 1064, 1091, 1124, 1160, 1193, 1211, 1244, 1276, 1300, 1330, 1359, 1374, 1454, 1463, 1467, 1513, 3051, 3115, 3133, 3189, 3715, 3849
Zero-point energy: 325.8 kJ/mol
Entropy at 298.15 K (vibrations below 60 cm^-1 counted as 60): 486.0 J/(mol K)
Rotational constants (GHz): 1.585, 0.295, 0.271

OB(O)CC(=S)OCc1ccc(Cl)cc1, C9H10BClO3S:

Harmonic vibrations (cm^-1): 13, 18, 41, 46, 68, 108, 171, 200, 246, 289, 300, 311, 377, 382, 412, 425, 445, 495, 518, 593, 612, 631, 641, 675, 685, 730, 754, 802, 822, 841, 851, 864, 961, 982, 1002, 1009, 1037, 1038, 1086, 1115, 1120, 1125, 1194, 1198, 1239, 1262, 1272, 1310, 1318, 1345, 1372, 1413, 1442, 1454, 1461, 1495, 1533, 1625, 1649, 3052, 3081, 3130, 3140, 3184, 3191, 3214, 3215, 3709, 3850
Zero-point energy: 485.6 kJ/mol
Entropy at 298.15 K (vibrations below 60 cm^-1 counted as 60): 513.0 J/(mol K)
Rotational constants (GHz): 0.723, 0.245, 0.218

OB(O)COC(=S)CBr, C3H6BBrO3S:

Harmonic vibrations (cm^-1): 41, 54, 59, 81, 152, 251, 289, 322, 373, 436, 478, 556, 562, 617, 623, 693, 743, 781, 881, 910, 1013, 1036, 1042, 1128, 1218, 1257, 1266, 1292, 1369, 1404, 1462, 1468, 1474, 3073, 3117, 3131, 3213, 3817, 3859
Zero-point energy: 272.4 kJ/mol
Entropy at 298.15 K (vibrations below 60 cm^-1 counted as 60): 433.3 J/(mol K)
Rotational constants (GHz): 1.439, 0.570, 0.475

OB(O)COC(=S)COc1ccccc1, C9H11BO4S:

Harmonic vibrations (cm^-1): 20, 35, 44, 81, 89, 110, 172, 210, 244, 278, 310, 327, 402, 423, 434, 464, 481, 514, 548, 561, 610, 616, 626, 664, 708, 743, 767, 774, 799, 843, 903, 907, 981, 982, 1000, 1011, 1015, 1029, 1042, 1051, 1102, 1113, 1172, 1197, 1220, 1237, 1269, 1283, 1295, 1332, 1361, 1366, 1398, 1406, 1452, 1469, 1491, 1504, 1535, 1636, 1652, 3054, 3066, 3124, 3129, 3186, 3193, 3205, 3210, 3216, 3813, 3858
Zero-point energy: 522.5 kJ/mol
Entropy at 298.15 K (vibrations below 60 cm^-1 counted as 60): 500.4 J/(mol K)
Rotational constants (GHz): 0.800, 0.399, 0.320

OB(O)COC(=S)Cc1ccccc1, C9H11BO3S:

Harmonic vibrations (cm^-1): 21, 35, 49, 53, 79, 106, 205, 252, 261, 298, 360, 398, 411, 436, 474, 495, 523, 553, 616, 620, 628, 658, 711, 729, 777, 795, 834, 862, 905, 924, 935, 990, 1009, 1014, 1019, 1032, 1043, 1050, 1100, 1142, 1175, 1200, 1216, 1243, 1256, 1279, 1312, 1330, 1360, 1371, 1403, 1457, 1470, 1482, 1488, 1531, 1632, 1650, 3071, 3071, 3128, 3147, 3178, 3180, 3191, 3200, 3210, 3820, 3856
Zero-point energy: 510.3 kJ/mol
Entropy at 298.15 K (vibrations below 60 cm^-1 counted as 60): 488.6 J/(mol K)
Rotational constants (GHz): 0.890, 0.456, 0.384